## Tautomeric equilibria, calculated (gas phase, 298.15 K, machine-learned potential, ±0.4 kcal/mol)

| tautomer A | tautomer B | ΔH (A to B) (kcal/mol) | ΔG (A to B) (kcal/mol) | B at equilibrium (%) |
| --- | --- | --- | --- | --- |
| CC(=O)CCC(=N)N | C=C(O)CCC(=N)N | 9.6 | 10.4 | <1 |
| CC(=O)CCC(=N)N | CC(O)=CCC(=N)N | 7.4 | 8.1 | <1 |
| CC(=O)CCC=N | C=C(O)CCC=N | 10.4 | 11.5 | <1 |
| CC(=O)CCC=N | CC(=O)CC=CN | 1.2 | 1.3 | 9 |
| CC(=O)CCC=N | CC(O)=CC=CN | 7.0 | 7.9 | <1 |
| CC(=O)CCC=N | CC(O)=CCC=N | 8.7 | 9.6 | <1 |
| CC(=O)NCC(=N)N(C)C | C=C(O)NCC(=N)N(C)C | 27.2 | 28.4 | <1 |
| CC(=O)NCC(=N)N(C)C | CC(O)=NCC(=N)N(C)C | 10.3 | 11.8 | <1 |
| CC(=O)NCC(=N)O | C=C(O)NCC(N)=O | 13.3 | 13.3 | <1 |
| CC(=O)NCC(=N)O | CC(O)=NCC(=N)O | 13.2 | 12.6 | <1 |
| CC(=O)NCC(=N)O | CC(O)=NCC(N)=O | 0.7 | 1.0 | 15 |
| CC(=O)NCC(=N)O | C=C(O)NCC(=N)O | 25.5 | 25.5 | <1 |